Calculated positions (nm), a relaxed molecule. Atoms in the order of the SMILES, hydrogens last

## CC(C)[C@@H]1C[C@@H]1c1ccc(N)cc1

Aromatic bonds: C7:C8, C7:C13, C8:C9, C9:C10, C10:C12, C12:C13

Angles: C1–C2–C3 111°, C1–C2–C4 110°, C3–C2–C4 111°, C2–C4–C5 120°, C2–C4–C6 121°, C5–C4–C6 60°, C4–C5–C6 61°, C4–C6–C5 60°, C4–C6–C7 121°, C5–C6–C7 123°, C6–C7–C8 119°, C6–C7–C13 124°, C8–C7–C13 117°, C7–C8–C9 122°, C8–C9–C10 120°, C9–C10–N11 121°, C9–C10–C12 118°, N11–C10–C12 121°, C10–C12–C13 121°, C7–C13–C12 122°

30
CC(C)[C@@H]1C[C@@H]1c1ccc(N)cc1
C 0.2399 -0.0734 0.2355
C 0.1426 -0.0043 0.1406
C 0.1994 0.1282 0.0912
C 0.0094 0.0167 0.2082
C -0.0873 -0.0975 0.2187
C -0.1195 0.0184 0.1284
C -0.1190 0.0072 -0.0201
C -0.1208 0.1238 -0.0973
C -0.1185 0.1195 -0.2358
C -0.1144 -0.0029 -0.3027
N -0.1051 -0.0076 -0.4423
C -0.1136 -0.1199 -0.2270
C -0.1164 -0.1143 -0.0880
H 0.2006 -0.1692 0.2695
H 0.2579 -0.0113 0.3236
H 0.3360 -0.0910 0.1869
H 0.1265 -0.0691 0.0541
H 0.1313 0.1762 0.0209
H 0.2154 0.1962 0.1752
H 0.2953 0.1136 0.0413
H 0.0125 0.0851 0.2923
H -0.0568 -0.1903 0.1723
H -0.1457 -0.1094 0.3088
H -0.1945 0.0866 0.1664
H -0.1237 0.2199 -0.0474
H -0.1190 0.2116 -0.2927
H -0.1440 0.0728 -0.4885
H -0.1403 -0.0928 -0.4827
H -0.1107 -0.2158 -0.2770
H -0.1173 -0.2070 -0.0324